## Computed isomers of C13H10N2 (isolated molecules, 298.15 K, ±0.03 eV)

| isomer | ΔH relative to the lowest isomer listed (eV) |
| --- | --- |
| Cc1ncccc1-c1ccc(C#N)cc1 | 0.229 |
| CC#CC[C@H](C#N)c1ccc(C#N)cc1 | 2.151 |
| C=C(/C=C/c1ccc(C#N)cc1)CC#N | 1.403 |
| C#CCc1ncccc1-c1ccncc1 | 2.114 |
| C#Cc1cnc(Cc2ccccc2)nc1 | 1.889 |
| N#Cc1ccc(-c2cccc(N)c2)cc1 | 0.000 |